**Computed reaction enthalpies from bond strengths (isolated molecules, 298.15 K, bond dissociation enthalpies in kJ/mol, from a machine-learned potential, ±2 kJ/mol)**

CSC(=O)CP(C)C + methane (C) → CCP(C)C + CSC=O
Broken: C-C in CSC(=O)CP(C)C 333, C-H in methane (C) 438
Formed: C-C in CCP(C)C 352, C-H in CSC=O 369
ΔH = 771 - 721 = 50 kJ/mol

CSC(=O)CS(C)(=O)=O + hydrogen peroxide (OO) → CS(=O)(=O)CO + CSC(=O)O
Broken: C-C in CSC(=O)CS(C)(=O)=O 349, O-O in hydrogen peroxide (OO) 210
Formed: C-O in CS(=O)(=O)CO 406, C-O in CSC(=O)O 430
ΔH = 559 - 836 = -277 kJ/mol

CSCC(=O)SC + chlorine (ClCl) → CSCCl + CSC(=O)Cl
Broken: C-C in CSCC(=O)SC 312, Cl-Cl in chlorine (ClCl) 242
Formed: C-Cl in CSCCl 318, C-Cl in CSC(=O)Cl 331
ΔH = 554 - 649 = -95 kJ/mol

CSCSC(=O)CCl + hydrogen ([H][H]) → O=CCCl + CSCS
Broken: C-S in CSCSC(=O)CCl 307, H-H in hydrogen ([H][H]) 435
Formed: C-H in O=CCCl 373, S-H in CSCS 362
ΔH = 742 - 735 = 7 kJ/mol

CSCSC(C)=O + methane (C) → CSC(C)=O + dimethyl sulfide (CSC)
Broken: S-C in CSCSC(C)=O 292, C-H in methane (C) 438
Formed: S-C in CSC(C)=O 324, C-H in dimethyl sulfide (CSC) 391
ΔH = 730 - 715 = 15 kJ/mol